Vibrations, calculated (isolated molecules, harmonic)

CC(=O)O[C@@H](C=O)Cc1cccs1, C9H10O3S

Frequencies (harmonic, cm-1): 20, 44, 50, 68, 72, 101, 143, 176, 241, 245, 317, 368, 388, 466, 516, 544, 571, 612, 643, 685, 694, 713, 760, 849, 864, 870, 910, 918, 972, 994, 1034, 1060, 1074, 1082, 1099, 1112, 1187, 1232, 1271, 1287, 1308, 1352, 1370, 1399, 1410, 1418, 1473, 1480, 1481, 1487, 1577, 1789, 1799, 2961, 3061, 3066, 3087, 3116, 3142, 3184, 3208, 3226, 3255
Zero-point energy: 4.767 eV
Entropy at 298.15 K (vibrations below 60 cm^-1 counted as 60): 488.5 J/(mol K)
Rotational constants (GHz): 1.126, 0.498, 0.390

c1cc(NCC2CCCCCC2)[nH]n1, C11H19N3

Frequencies (harmonic, cm-1): 34, 40, 52, 109, 135, 167, 200, 242, 272, 290, 326, 349, 372, 420, 443, 473, 510, 558, 626, 669, 696, 738, 759, 784, 809, 826, 856, 886, 890, 893, 930, 951, 983, 1024, 1037, 1049, 1056, 1064, 1078, 1105, 1116, 1131, 1143, 1177, 1201, 1223, 1240, 1249, 1256, 1281, 1301, 1309, 1316, 1334, 1354, 1374, 1378, 1384, 1395, 1397, 1402, 1409, 1419, 1453, 1476, 1487, 1490, 1492, 1496, 1501, 1513, 1518, 1551, 1632, 2980, 2985, 3011, 3012, 3015, 3020, 3021, 3031, 3051, 3061, 3062, 3066, 3072, 3075, 3079, 3251, 3280, 3544, 3688
Zero-point energy: 8.084 eV
Entropy at 298.15 K (vibrations below 60 cm^-1 counted as 60): 478.8 J/(mol K)
Rotational constants (GHz): 2.057, 0.263, 0.243

C=C[C@@H](CF)C[C@@H](C=C)P(C)C, C10H18FP

Frequencies (harmonic, cm-1): 25, 48, 71, 78, 82, 92, 130, 177, 192, 196, 215, 240, 246, 277, 303, 326, 342, 352, 413, 479, 624, 638, 691, 720, 727, 794, 829, 838, 874, 877, 921, 932, 942, 951, 959, 967, 991, 1024, 1030, 1061, 1088, 1112, 1158, 1160, 1219, 1252, 1267, 1296, 1313, 1314, 1320, 1329, 1333, 1363, 1381, 1417, 1458, 1465, 1466, 1468, 1475, 1483, 1492, 1517, 1683, 1692, 3020, 3022, 3024, 3029, 3034, 3054, 3089, 3111, 3111, 3112, 3128, 3132, 3136, 3138, 3141, 3152, 3231, 3233
Zero-point energy: 7.011 eV
Entropy at 298.15 K (vibrations below 60 cm^-1 counted as 60): 525.3 J/(mol K)
Rotational constants (GHz): 1.048, 0.482, 0.401

C=C[C@@H](CF)C[C@H](C=C)P(C)C, C10H18FP

Frequencies (harmonic, cm-1): 34, 48, 60, 71, 84, 106, 136, 178, 189, 206, 224, 239, 261, 272, 289, 320, 349, 358, 403, 503, 626, 633, 691, 709, 728, 790, 828, 835, 877, 883, 918, 930, 939, 945, 958, 966, 998, 1025, 1026, 1045, 1096, 1116, 1156, 1188, 1199, 1244, 1268, 1292, 1314, 1317, 1322, 1327, 1330, 1369, 1382, 1415, 1458, 1465, 1466, 1469, 1475, 1484, 1490, 1523, 1683, 1693, 3017, 3022, 3024, 3036, 3038, 3066, 3094, 3111, 3111, 3120, 3130, 3131, 3134, 3140, 3140, 3152, 3232, 3234
Zero-point energy: 7.015 eV
Entropy at 298.15 K (vibrations below 60 cm^-1 counted as 60): 524.8 J/(mol K)
Rotational constants (GHz): 1.104, 0.449, 0.416

C#C/C=C/CC(F)(F)F, C6H5F3

Frequencies (harmonic, cm-1): 58, 61, 105, 169, 231, 312, 371, 390, 440, 525, 543, 602, 632, 660, 664, 815, 862, 921, 984, 1031, 1087, 1155, 1185, 1279, 1301, 1327, 1339, 1403, 1475, 1692, 2164, 3066, 3127, 3164, 3187, 3464
Zero-point energy: 2.591 eV
Entropy at 298.15 K (vibrations below 60 cm^-1 counted as 60): 395.6 J/(mol K)
Rotational constants (GHz): 4.502, 0.678, 0.670